Reaction energies (calculated, isolated molecules, 298.15 K, machine-learned potential, ±4 kJ/mol):

reaction	ΔH (kJ/mol)	Gibbs energy of reaction (kJ/mol)
CC(C)(C)c1ccc(C(=O)O)cn1 + O[N+](=O)[O-] → CC(C)(C)c1ncc(C(=O)O)cc1[N+](=O)[O-] + O	-86.6	-80.5
CC(C)(C)c1ccc(C(=O)O)cn1 → CC(C)(C)c1ccccn1 + O=C=O	-17.7	-62.4
CC(C)(C)c1ccc(C(=O)O)cn1 + ClCl → CC(C)(CCl)c1ccc(C(=O)O)cn1 + Cl	-122.0	-118.5
CC(C)(C)c1ccc(C(=O)O)cn1 + C → Cc1ccc(C(C)(C)C)nc1 + O=CO	40.3	28.7
CNc1cccc(C(=O)c2nnn[nH]2)c1 + C → CNc1cccc(C=O)c1 + Cc1nnn[nH]1	23.5	10.1
CNc1cccc(C(=O)c2nnn[nH]2)c1 + CN → CN=C(c1cccc(NC)c1)c1nnn[nH]1 + O	-10.7	-5.1
CNc1cccc(C(=O)c2nnn[nH]2)c1 + CO → CNc1cccc(C(O)(OC)c2nnn[nH]2)c1	-25.3	29.0
CNc1cccc(C(=O)c2nnn[nH]2)c1 + O → CNc1cccc(C(O)(O)c2nnn[nH]2)c1	-7.6	40.5
C#Cc1ccc2cccc(C)c2c1 + ClCl → C#Cc1ccc2cc(Cl)cc(C)c2c1 + Cl	-123.8	-121.8
C#Cc1ccc2cccc(C)c2c1 + C → C#C + Cc1ccc2cccc(C)c2c1	33.5	32.0
C#Cc1ccc2cccc(C)c2c1 + ClCl → C#Cc1ccc2ccc(Cl)c(C)c2c1 + Cl	-120.9	-119.4
C#Cc1ccc2cccc(C)c2c1 + O[N+](=O)[O-] → C#Cc1cc([N+](=O)[O-])c2cccc(C)c2c1 + O	-108.4	-102.7
CC1CCN(c2ccccc2)C(=O)C1 + ClCl → CC1CCN(c2cccc(Cl)c2)C(=O)C1 + Cl	-123.6	-120.7
CC1CCN(c2ccccc2)C(=O)C1 + O[N+](=O)[O-] → CC1CCN(c2cccc([N+](=O)[O-])c2)C(=O)C1 + O	-130.7	-123.6
CC1CCN(c2ccccc2)C(=O)C1 + ClCl → CC1CC(=O)N(c2ccccc2)C(Cl)C1 + Cl	-133.6	-129.9
CC1CCN(c2ccccc2)C(=O)C1 + ClCl → CC1CCN(c2ccc(Cl)cc2)C(=O)C1 + Cl	-122.9	-120.4
C(=Nc1ccccc1SC12CCCCC1CSCC2)C1CCC1 + [H][H] → CCCCC=Nc1ccccc1SC12CCCCC1CSCC2	-134.0	-102.2
C(=Nc1ccccc1SC12CCCCC1CSCC2)C1CCC1 + O[N+](=O)[O-] → O=[N+]([O-])c1ccc(SC23CCCCC2CSCC3)c(N=CC2CCC2)c1 + O	-112.6	-106.2
C(=Nc1ccccc1SC12CCCCC1CSCC2)C1CCC1 + OO → O=S(c1ccccc1N=CC1CCC1)C12CCCCC1CSCC2 + O	-175.9	-172.4
C(=Nc1ccccc1SC12CCCCC1CSCC2)C1CCC1 + O[N+](=O)[O-] → O=[N+]([O-])c1ccc(N=CC2CCC2)c(SC23CCCCC2CSCC3)c1 + O	-120.9	-114.6
O=C(O)C1CCCC(c2ccccc2)N1 + ClCl → O=C(O)C1CCC(Cl)C(c2ccccc2)N1 + Cl	-130.4	-127.9
O=C(O)C1CCCC(c2ccccc2)N1 → c1ccc(C2CCCCN2)cc1 + O=C=O	-22.1	-67.6
O=C(O)C1CCCC(c2ccccc2)N1 + ClCl → O=C(O)C1CCCC(c2ccc(Cl)cc2)N1 + Cl	-123.7	-120.6
O=C(O)C1CCCC(c2ccccc2)N1 + CO → COC(=O)C1CCCC(c2ccccc2)N1 + O	-20.9	-15.5